Calculated enthalpies of isomers (isolated molecules, 298.15 K):

C3H6BBrO4 (±1.7 kJ/mol)

isomer,enthalpy above the lowest of these (kJ/mol)
O=C(CBr)OCB(O)O,8
O=C(CB(O)O)[C@H](O)Br,0

C5H11NO2Si (±1.7 kJ/mol)

isomer,enthalpy above the lowest of these (kJ/mol)
O=[N+]([O-])C[SiH2]C1CCC1,476
CC(=O)NC[SiH2][C@H]1CO1,241
O=C1N[C@H](CCO)[C@H]1[SiH3],203
COC[SiH2]OCCC#N,153
O=C(O)N([SiH3])C1CCC1,106
CC(=O)CC[SiH2]C(N)=O,98
N#CCCO[SiH2]CCO,88
C[Si](C)(C)C(=O)C(N)=O,23
CC(=O)C[SiH2]NC(C)=O,0

C6H10O (±0.7 kJ/mol)

isomer,enthalpy above the lowest of these (kJ/mol)
C=CCO/C=C\C,3
C=CCO/C=C/C,0

C9H13NO (±2 kJ/mol)

isomer,enthalpy above the lowest of these (kJ/mol)
CN(C)[C@H]1C[C@@H]1c1ccco1,217
NCc1ccc(C2CCC2)o1,163
C=CCC[C@H](N)c1ccco1,156
C=C(C)[C@H]1C(=O)N[C@@H]1C(=C)C,143
CC(=O)c1ccc(C(C)C)[nH]1,0

C11H20BrNO2 (±1 kJ/mol)

isomer,enthalpy above the lowest of these (kJ/mol)
CO[C@H]1CC[C@@H](Br)C[C@@H](NC(C)=O)CC1,6
CO[C@H]1CC[C@H](Br)C[C@H](NC(C)=O)CC1,4
CO[C@H]1CC[C@@H](Br)C[C@H](NC(C)=O)CC1,2
CO[C@H]1CC[C@H](Br)C[C@@H](NC(C)=O)CC1,0

C12H15NO (±1 kJ/mol)

isomer,enthalpy above the lowest of these (kJ/mol)
C[C@H]1Cc2ccccc2[C@@H](C(N)=O)C1,5
C[C@H]1Cc2ccccc2[C@H](C(N)=O)C1,0

C8H14O (±0.8 kJ/mol)

isomer,enthalpy above the lowest of these (kJ/mol)
OCCC/C=C/C1CC1,2
OCCC/C=C\C1CC1,0

C14H20N4OS (±1.3 kJ/mol)

isomer,enthalpy above the lowest of these (kJ/mol)
C[C@H]1C[C@H](/C=C(/N)CCC#N)S[C@H]1[C@H](C)c1cnon1,10
C[C@H]1C[C@H](/C=C(\N)CCC#N)S[C@H]1[C@@H](C)c1cnon1,9
C[C@H]1C[C@H](/C=C(\N)CCC#N)S[C@H]1[C@H](C)c1cnon1,8
C[C@H]1C[C@H](/C=C(/N)CCC#N)S[C@@H]1[C@H](C)c1cnon1,0